Deprotonation enthalpies (computed, isolated molecules, 298.15 K, from a machine-learned potential, ±2 kJ/mol)

CC(=O)OCC#CCN(C)C:

ion formed	atom	deprotonation enthalpy (kJ/mol)
[CH2-]C(=O)OCC#CCN(C)C	C	1533.7

CSCC(=O)SCc1ccc(C#N)cc1:

ion formed	atom	deprotonation enthalpy (kJ/mol)
CS[CH-]C(=O)SCc1ccc(C#N)cc1	C	1425.6

CC#CC=C(C)O:

ion formed	atom	deprotonation enthalpy (kJ/mol)
CC#CC=C(C)[O-]	O	1468.8

CC(=O)OC(CCC#N)CC(N)=O:

ion formed	atom	deprotonation enthalpy (kJ/mol)
[CH2-]C(=O)OC(CCC#N)CC(N)=O	C	1456.9
CC(=O)OC(CCC#N)CC([NH-])=O	N	1460.9
CC(=O)OC(C[CH-]C#N)CC(N)=O	C	1489.8